# Electron affinities of radicals (computed, isolated molecules, 298.15 K, ±0.5 kcal/mol)

radical: anion | electron affinity (kcal/mol)
[CH2]C(=O)CC=CC[SiH3]: [CH2-]C(=O)CC=CC[SiH3] | 45.7
CC(=O)[CH]C=CC[SiH3]: CC(=O)[CH-]C=CC[SiH3] | 42.7